Bond lengths and angles (calculated, isolated molecules, atoms numbered as in the SMILES, hydrogens last)

C=C[C@@H](OC/C=C\c1ccccc1)[N+](=O)[O-]

bond: length (Å)
C1=C2: 1.329
C2-C3: 1.496
C3-O4: 1.364
O4-C5: 1.440
C5-C6: 1.496
C6=C7: 1.340
C7-C8: 1.477
C8:C9: 1.398
C9:C10: 1.389
C10:C11: 1.391
C11:C12: 1.390
C12:C13: 1.390
C3-N14: 1.551
N14=O15: 1.221
N14-O16: 1.214
C13:C8: 1.397
C1-H17: 1.080
C1-H18: 1.079
C2-H19: 1.081
C3-H20: 1.093
C5-H21: 1.088
C5-H22: 1.087
C6-H23: 1.083
C7-H24: 1.085
C9-H25: 1.083
C10-H26: 1.081
C11-H27: 1.080
C12-H28: 1.081
C13-H29: 1.082

angle: value (degrees)
C1-C2-C3: 122.9
C2-C3-O4: 111.8
C2-C3-N14: 106.4
O4-C3-N14: 111.0
C3-O4-C5: 113.8
O4-C5-C6: 110.5
C5-C6-C7: 125.5
C6-C7-C8: 125.9
C7-C8-C9: 119.1
C7-C8-C13: 122.1
C9-C8-C13: 118.7
C8-C9-C10: 120.7
C9-C10-C11: 120.1
C10-C11-C12: 119.7

C=C[C@@H](OC/C=C/c1ccccc1)c1cccs1

bond: length (Å)
C1=C2: 1.330
C2-C3: 1.497
C3-O4: 1.423
O4-C5: 1.424
C5-C6: 1.495
C6=C7: 1.338
C7-C8: 1.468
C8:C9: 1.397
C9:C10: 1.391
C10:C11: 1.389
C11:C12: 1.393
C12:C13: 1.387
C3-C14: 1.503
C14:C15: 1.367
C15:C16: 1.423
C16:C17: 1.365
C17:S18: 1.713
C13:C8: 1.400
S18:C14: 1.721
C1-H19: 1.082
C1-H20: 1.080
C2-H21: 1.084
C3-H22: 1.096
C5-H23: 1.094
C5-H24: 1.089
C6-H25: 1.084
C7-H26: 1.087
C9-H27: 1.082
C10-H28: 1.081
C11-H29: 1.081
C12-H30: 1.081
C13-H31: 1.081
C15-H32: 1.080
C16-H33: 1.079
C17-H34: 1.077

angle: value (degrees)
C1-C2-C3: 123.3
C2-C3-O4: 106.3
C2-C3-C14: 112.1
O4-C3-C14: 111.8
C3-O4-C5: 113.7
O4-C5-C6: 112.4
C5-C6-C7: 122.6
C6-C7-C8: 127.0
C7-C8-C9: 118.7
C7-C8-C13: 123.0
C9-C8-C13: 118.3
C8-C9-C10: 121.1
C9-C10-C11: 120.0
C10-C11-C12: 119.5

C=C[C@@H](OC/C=C\c1ccccc1)c1cccs1

bond: length (Å)
C1=C2: 1.330
C2-C3: 1.501
C3-O4: 1.417
O4-C5: 1.424
C5-C6: 1.493
C6=C7: 1.340
C7-C8: 1.472
C8:C9: 1.399
C9:C10: 1.389
C10:C11: 1.391
C11:C12: 1.391
C12:C13: 1.390
C3-C14: 1.509
C14:C15: 1.370
C15:C16: 1.420
C16:C17: 1.368
C17:S18: 1.708
C13:C8: 1.399
S18:C14: 1.718
C1-H19: 1.080
C1-H20: 1.079
C2-H21: 1.083
C3-H22: 1.099
C5-H23: 1.093
C5-H24: 1.096
C6-H25: 1.083
C7-H26: 1.085
C9-H27: 1.082
C10-H28: 1.081
C11-H29: 1.081
C12-H30: 1.081
C13-H31: 1.082
C15-H32: 1.080
C16-H33: 1.079
C17-H34: 1.077

angle: value (degrees)
C1-C2-C3: 124.4
C2-C3-O4: 108.9
C2-C3-C14: 110.1
O4-C3-C14: 111.7
C3-O4-C5: 113.0
O4-C5-C6: 108.8
C5-C6-C7: 125.3
C6-C7-C8: 127.0
C7-C8-C9: 119.2
C7-C8-C13: 122.2
C9-C8-C13: 118.6
C8-C9-C10: 120.8
C9-C10-C11: 120.0
C10-C11-C12: 119.7

C=C[C@@H](OC/C=C\c1ccco1)P(C)C

bond: length (Å)
C1=C2: 1.332
C2-C3: 1.500
C3-O4: 1.412
O4-C5: 1.421
C5-C6: 1.495
C6=C7: 1.340
C7-C8: 1.442
C8:C9: 1.364
C9:C10: 1.428
C10:C11: 1.355
C11:O12: 1.359
C3-P13: 1.866
P13-C14: 1.835
P13-C15: 1.834
O12:C8: 1.367
C1-H16: 1.080
C1-H17: 1.081
C2-H18: 1.084
C3-H19: 1.100
C5-H20: 1.093
C5-H21: 1.097
C6-H22: 1.082
C7-H23: 1.082
C9-H24: 1.076
C10-H25: 1.075
C11-H26: 1.074
C14-H27: 1.089
C14-H28: 1.090
C14-H29: 1.090
C15-H30: 1.089
C15-H31: 1.089
C15-H32: 1.089

angle: value (degrees)
C1-C2-C3: 124.2
C2-C3-O4: 113.0
C2-C3-P13: 109.1
O4-C3-P13: 110.8
C3-O4-C5: 112.4
O4-C5-C6: 107.0
C5-C6-C7: 126.9
C6-C7-C8: 127.4
C7-C8-C9: 131.2
C7-C8-O12: 119.1
C9-C8-O12: 109.6
C8-C9-C10: 106.6
C9-C10-C11: 106.0
C10-C11-O12: 110.7